# Isomers of C7H13BO (computed, isolated molecules, 298.15 K, ±0.4 kcal/mol)

{"isomer": "B(C[C@@H]1CO1)C1CCC1", "enthalpy_above_the_lowest_of_these_kcal_per_mol": 40.7}
{"isomer": "CC(=O)BCC1CCC1", "enthalpy_above_the_lowest_of_these_kcal_per_mol": 17.9}
{"isomer": "CC(=O)CBCC1CC1", "enthalpy_above_the_lowest_of_these_kcal_per_mol": 10.6}
{"isomer": "C=C(C)CBCC(C)=O", "enthalpy_above_the_lowest_of_these_kcal_per_mol": 0.0}